Tautomeric equilibria, computed (gas phase, 298.15 K, ±3 kJ/mol):

tautomer A: tautomer B | ΔH (A to B) (kJ/mol) | ΔG (A to B) (kJ/mol)
- C=Cc1cccc(C=CC[N+](=O)[O-])c1: C=Cc1cccc(C=CC=[N+]([O-])O)c1 | 21 | 22